# Bond strengths, calculated (gas phase, 298.15 K, from a machine-learned potential, ±1.8 kJ/mol)

## SC=Cc1ccco1

| bond | radicals formed | bond dissociation enthalpy (kJ/mol) |
| --- | --- | --- |
| S-H | [S]C=Cc1ccco1 + hydrogen atom, [H] | 316 |
| C-S | sulfanyl radical, [SH] + [CH]=Cc1ccco1 | 370 |
| C-H | SC=[C]c1ccco1 + hydrogen atom, [H] | 435 |
| C-H | S[C]=Cc1ccco1 + hydrogen atom, [H] | 444 |
| C-H | SC=Cc1[c]cco1 + hydrogen atom, [H] | 498 |
| C-H | SC=Cc1cc[c]o1 + hydrogen atom, [H] | 502 |
| C-H | SC=Cc1c[c]co1 + hydrogen atom, [H] | 502 |
| C-C | [CH]=CS + [c]1ccco1 | 530 |

## [SiH3]C=CS

| bond | radicals formed | bond dissociation enthalpy (kJ/mol) |
| --- | --- | --- |
| S-H | [SiH3]C=C[S] + hydrogen atom, [H] | 345 |
| C-S | [CH]=C[SiH3] + sulfanyl radical, [SH] | 356 |
| Si-H | [SiH2]C=CS + hydrogen atom, [H] | 377 |
| C-Si | [SiH3] + [CH]=CS | 413 |
| C-H | [SiH3][C]=CS + hydrogen atom, [H] | 433 |
| C-H | [SiH3]C=[C]S + hydrogen atom, [H] | 435 |

## CC(=O)CC=C[N+](=O)[O-]

| bond | radicals formed | bond dissociation enthalpy (kJ/mol) |
| --- | --- | --- |
| C-C | acetyl radical, C[C]=O + [CH2]C=C[N+](=O)[O-] | 280 |
| C-N | [CH]=CCC(C)=O + O=[N+][O-] | 299 |
| C-H | CC(=O)[CH]C=C[N+](=O)[O-] + hydrogen atom, [H] | 343 |
| C-C | methyl radical, [CH3] + O=[C]CC=C[N+](=O)[O-] | 359 |
| C-H | [CH2]C(=O)CC=C[N+](=O)[O-] + hydrogen atom, [H] | 404 |
| C-C | [CH2]C(C)=O + [CH]=C[N+](=O)[O-] | 409 |
| C-H | CC(=O)C[C]=C[N+](=O)[O-] + hydrogen atom, [H] | 458 |
| C-H | CC(=O)CC=[C][N+](=O)[O-] + hydrogen atom, [H] | 486 |

## O=[N+]([O-])C=CCCO

| bond | radicals formed | bond dissociation enthalpy (kJ/mol) |
| --- | --- | --- |
| C-C | [CH2]C=C[N+](=O)[O-] + [CH2]O | 298 |
| C-N | O=[N+][O-] + [CH]=CCCO | 299 |
| C-H | O=[N+]([O-])C=C[CH]CO + hydrogen atom, [H] | 359 |
| C-H | O=[N+]([O-])C=CC[CH]O + hydrogen atom, [H] | 395 |
| C-O | [CH2]CC=C[N+](=O)[O-] + hydroxyl radical, [OH] | 396 |
| C-C | [CH]=C[N+](=O)[O-] + [CH2]CO | 439 |
| O-H | [O]CCC=C[N+](=O)[O-] + hydrogen atom, [H] | 443 |
| C-H | O=[N+]([O-])C=[C]CCO + hydrogen atom, [H] | 455 |
| C-H | O=[N+]([O-])[C]=CCCO + hydrogen atom, [H] | 489 |

## O=[N+]([O-])C=CS

| bond | radicals formed | bond dissociation enthalpy (kJ/mol) |
| --- | --- | --- |
| C-N | O=[N+][O-] + [CH]=CS | 302 |
| S-H | O=[N+]([O-])C=C[S] + hydrogen atom, [H] | 348 |
| C-S | [CH]=C[N+](=O)[O-] + sulfanyl radical, [SH] | 378 |
| C-H | O=[N+]([O-])C=[C]S + hydrogen atom, [H] | 449 |
| C-H | O=[N+]([O-])[C]=CS + hydrogen atom, [H] | 486 |

## BrC=CC1CO1

| bond | radicals formed | bond dissociation enthalpy (kJ/mol) |
| --- | --- | --- |
| C-Br | bromine atom, [Br] + [CH]=CC1CO1 | 339 |
| C-H | BrC=C[C]1CO1 + hydrogen atom, [H] | 386 |
| C-H | BrC=CC1[CH]O1 + hydrogen atom, [H] | 435 |
| C-C | [CH]=CBr + [CH]1CO1 | 446 |
| C-H | Br[C]=CC1CO1 + hydrogen atom, [H] | 456 |
| C-H | BrC=[C]C1CO1 + hydrogen atom, [H] | 456 |

## BrC=Cc1cccs1

| bond | radicals formed | bond dissociation enthalpy (kJ/mol) |
| --- | --- | --- |
| C-Br | bromine atom, [Br] + [CH]=Cc1cccs1 | 337 |
| C-H | BrC=[C]c1cccs1 + hydrogen atom, [H] | 422 |
| C-H | Br[C]=Cc1cccs1 + hydrogen atom, [H] | 456 |
| C-H | BrC=Cc1[c]ccs1 + hydrogen atom, [H] | 482 |
| C-H | BrC=Cc1c[c]cs1 + hydrogen atom, [H] | 484 |
| C-H | BrC=Cc1cc[c]s1 + hydrogen atom, [H] | 494 |
| C-C | [CH]=CBr + [c]1cccs1 | 507 |

## vinylacetylene, C#CC=C

| bond | radicals formed | bond dissociation enthalpy (kJ/mol) |
| --- | --- | --- |
| C-H | C#C[C]=C + hydrogen atom, [H] | 423 |
| C-H | [CH]=CC#C + hydrogen atom, [H] | 473 |
| C-H | [C]#CC=C + hydrogen atom, [H] | 550 |
| C-C | [C]#C + vinyl radical, [CH]=C | 575 |